Conformers (calculated, gas phase, atoms numbered as in the SMILES, hydrogens last, ±0.1 kcal/mol)

NCCNS(=O)(=O)c1cccc(C(=O)O)c1:

conformer	shape	energy above the lowest (kcal/mol)
1	H17-N1-C2-C3 164°; N1-C2-C3-N4 -57°; C2-C3-N4-S5 179°; C3-N4-S5-O6 51°; N4-S5-C8-C9 104°	0.00
2	H17-N1-C2-C3 161°; N1-C2-C3-N4 -56°; C2-C3-N4-S5 -90°; C3-N4-S5-O6 157°; N4-S5-C8-C9 115°	0.71
3	H17-N1-C2-C3 166°; N1-C2-C3-N4 -57°; C2-C3-N4-S5 178°; C3-N4-S5-O6 -24°; N4-S5-C8-C9 77°	0.73
4	H17-N1-C2-C3 97°; N1-C2-C3-N4 -53°; C2-C3-N4-S5 -162°; C3-N4-S5-O6 -176°; N4-S5-C8-C9 -90°	1.18
5	H17-N1-C2-C3 -152°; N1-C2-C3-N4 -48°; C2-C3-N4-S5 -63°; C3-N4-S5-O6 -40°; N4-S5-C8-C9 71°	1.70

c1ccc(O[C@@H]2[C@@H]3CCC[C@@H]32)cc1:

conformer	shape	energy above the lowest (kcal/mol)
1	C3-C4-O5-C6 0°; C4-O5-C6-C7 -79°	0.00
2	C3-C4-O5-C6 -175°; C4-O5-C6-C7 -83°	1.87

Cc1ccc(C(=S)C[SiH3])cc1:

conformer	shape	energy above the lowest (kcal/mol)
1	C4-C5-C6-S7 -13°; C5-C6-C8-Si9 91°	0.00
2	C4-C5-C6-S7 -156°; C5-C6-C8-Si9 86°	0.44

CN(CC#N)C(=O)CC1CCC1:

conformer	shape	energy above the lowest (kcal/mol)
1	C1-N2-C3-C4 63°; C1-N2-C6-O7 -167°; N2-C6-C8-C9 175°; C6-C8-C9-C10 -176°	0.00
2	C1-N2-C3-C4 63°; C1-N2-C6-O7 -171°; N2-C6-C8-C9 -177°; C6-C8-C9-C10 175°	0.01
3	C1-N2-C3-C4 64°; C1-N2-C6-O7 176°; N2-C6-C8-C9 -178°; C6-C8-C9-C10 175°	0.22
4	C1-N2-C3-C4 66°; C1-N2-C6-O7 -170°; N2-C6-C8-C9 -83°; C6-C8-C9-C10 -166°	0.32
5	C1-N2-C3-C4 69°; C1-N2-C6-O7 -171°; N2-C6-C8-C9 -94°; C6-C8-C9-C10 -60°	0.67

C[Si](C)(C)[C@@H]1C[C@@H]([N+](=O)[O-])[C@H]([Si](C)(C)C)CCN1:

conformer	shape	energy above the lowest (kcal/mol)
1	C1-Si2-C5-C6 -68°; C6-C7-N8-O9 91°; C7-C11-Si12-C13 167°	0.00
2	C1-Si2-C5-C6 171°; C6-C7-N8-O9 115°; C7-C11-Si12-C13 -177°	1.00
3	C1-Si2-C5-C6 -54°; C6-C7-N8-O9 -119°; C7-C11-Si12-C13 70°	1.86

C[Si](C)(C)[C@@H]1C[C@H]([N+](=O)[O-])[C@H]([Si](C)(C)C)CCN1:

conformer	shape	energy above the lowest (kcal/mol)
1	C1-Si2-C5-C6 75°; C6-C7-N8-O9 160°; C7-C11-Si12-C13 148°	0.00
2	C1-Si2-C5-C6 172°; C6-C7-N8-O9 155°; C7-C11-Si12-C13 -54°	0.68
3	C1-Si2-C5-C6 -172°; C6-C7-N8-O9 158°; C7-C11-Si12-C13 65°	1.65
4	C1-Si2-C5-C6 -60°; C6-C7-N8-O9 -5°; C7-C11-Si12-C13 160°	2.48
5	C1-Si2-C5-C6 -57°; C6-C7-N8-O9 -56°; C7-C11-Si12-C13 -74°	3.27